## Computed bonds broken and formed (isolated molecules, 298.15 K, bond dissociation enthalpies in kJ/mol, ±2 kJ/mol)

CC(=O)CC(Cl)Oc1ccccc1 + chlorine, ClCl -> O=C(CCl)CC(Cl)Oc1ccccc1 + hydrogen chloride, Cl; broken C-H in CC(=O)CC(Cl)Oc1ccccc1 404, Cl-Cl in chlorine, ClCl 242; formed C-Cl in O=C(CCl)CC(Cl)Oc1ccccc1 316, H-Cl in hydrogen chloride, Cl 431; ΔH 646 - 747 = -101 kJ/mol

CC(=O)CCC(C)Cl + ammonia, N -> CC(=O)C(N)CC(C)Cl + hydrogen, [H][H]; broken C-H in CC(=O)CCC(C)Cl 389, N-H in ammonia, N 449; formed C-N in CC(=O)C(N)CC(C)Cl 325, H-H in hydrogen, [H][H] 435; ΔH 838 - 760 = 78 kJ/mol